Enthalpies of homolysis (calculated, isolated molecules, 298.15 K, some bonds left out, ±0.6 kcal/mol)

c1cc(COc2ccncc2OCc2nnno2)ccn1:

| bond | radicals formed | enthalpy of homolysis (kcal/mol) |
| --- | --- | --- |
| C-O | [O]c1cnccc1OCc1ccncc1 + [CH2]c1nnno1 | 51.8 |
| C-O | [CH2]c1ccncc1 + [O]c1ccncc1OCc1nnno1 | 56.4 |
| C-H | [CH](Oc1ccncc1OCc1nnno1)c1ccncc1 + [H] | 85.6 |
| C-H | [CH](Oc1cnccc1OCc1ccncc1)c1nnno1 + [H] | 87.2 |
| C-O | [c]1cnccc1OCc1ccncc1 + [O]Cc1nnno1 | 100.1 |
| C-O | [O]Cc1ccncc1 + [c]1ccncc1OCc1nnno1 | 101.1 |
| C-C | [c]1ccncc1 + [CH2]Oc1ccncc1OCc1nnno1 | 101.7 |
| C-H | [c]1cc(COc2ccncc2OCc2nnno2)ccn1 + [H] | 107.5 |
| C-H | [c]1cc(OCc2ccncc2)c(OCc2nnno2)cn1 + [H] | 107.9 |
| C-H | [c]1nccc(OCc2ccncc2)c1OCc1nnno1 + [H] | 107.9 |
| C-H | [c]1cncc(OCc2nnno2)c1OCc1ccncc1 + [H] | 112.9 |
| C-H | [c]1cnccc1COc1ccncc1OCc1nnno1 + [H] | 113.2 |

CC(=O)c1ccc2ccc(C3CC3)cc2n1:

| bond | radicals formed | enthalpy of homolysis (kcal/mol) |
| --- | --- | --- |
| C-C | [CH3] + O=[C]c1ccc2ccc(C3CC3)cc2n1 | 88.5 |
| C-C | C[C]=O + [c]1ccc2ccc(C3CC3)cc2n1 | 93.1 |
| C-H | [CH2]C(=O)c1ccc2ccc(C3CC3)cc2n1 + [H] | 95.6 |
| C-H | CC(=O)c1ccc2ccc([C]3CC3)cc2n1 + [H] | 97.0 |
| C-H | CC(=O)c1ccc2ccc(C3[CH]C3)cc2n1 + [H] | 108.3 |
| C-H | CC(=O)c1ccc2c[c]c(C3CC3)cc2n1 + [H] | 112.3 |
| C-H | CC(=O)c1c[c]c2ccc(C3CC3)cc2n1 + [H] | 112.3 |
| C-H | CC(=O)c1ccc2[c]cc(C3CC3)cc2n1 + [H] | 112.9 |
| C-C | CC(=O)c1ccc2cc[c]cc2n1 + [CH]1CC1 | 113.4 |
| C-H | CC(=O)c1ccc2ccc(C3CC3)[c]c2n1 + [H] | 114.7 |
| C-H | CC(=O)c1[c]cc2ccc(C3CC3)cc2n1 + [H] | 115.2 |

C=CCC1CN1C1CCC1:

| bond | radicals formed | enthalpy of homolysis (kcal/mol) |
| --- | --- | --- |
| C-C | [CH2]C=C + [CH]1CN1C1CCC1 | 82.2 |
| C-N | C=CCC1C[N]1 + [CH]1CCC1 | 83.2 |
| C-H | C=C[CH]C1CN1C1CCC1 + [H] | 85.0 |
| C-H | C=CCC1CN1[C]1CCC1 + [H] | 95.1 |
| C-C | [CH]=C + [CH2]C1CN1C1CCC1 | 98.9 |
| C-H | C=CCC1CN1C1C[CH]C1 + [H] | 100.4 |
| C-H | C=CCC1CN1C1[CH]CC1 + [H] | 101.3 |
| C-H | C=CC[C]1CN1C1CCC1 + [H] | 104.4 |
| C-H | C=CCC1[CH]N1C1CCC1 + [H] | 104.6 |
| C-H | C=[C]CC1CN1C1CCC1 + [H] | 108.2 |
| C-H | [CH]=CCC1CN1C1CCC1 + [H] | 111.0 |

CC(=O)OC(N)C(=O)NCCO:

| bond | radicals formed | enthalpy of homolysis (kcal/mol) |
| --- | --- | --- |
| C-O | CC([O])=O + N[CH]C(=O)NCCO | 80.3 |
| C-C | [CH2]NC(=O)C(N)OC(C)=O + [CH2]O | 81.7 |
| C-N | CC(=O)O[CH]C(=O)NCCO + [NH2] | 85.9 |
| C-C | CC(=O)O[CH]N + O=[C]NCCO | 86.4 |
| C-H | CC(=O)O[C](N)C(=O)NCCO + [H] | 89.2 |
| C-C | [CH3] + NC(O[C]=O)C(=O)NCCO | 94.9 |
| C-H | CC(=O)OC(N)C(=O)N[CH]CO + [H] | 95.3 |
| C-H | CC(=O)OC(N)C(=O)NC[CH]O + [H] | 96.4 |
| C-O | [CH2]CNC(=O)C(N)OC(C)=O + [OH] | 96.5 |
| C-O | C[C]=O + NC([O])C(=O)NCCO | 99.3 |
| C-H | [CH2]C(=O)OC(N)C(=O)NCCO + [H] | 99.4 |
| C-N | CC(=O)OC(N)[C]=O + [NH]CCO | 101.4 |
| C-N | CC(=O)OC(N)C([NH])=O + [CH2]CO | 101.8 |
| N-H | CC(=O)OC([NH])C(=O)NCCO + [H] | 104.8 |
| O-H | CC(=O)OC(N)C(=O)NCC[O] + [H] | 106.2 |
| N-H | CC(=O)OC(N)C(=O)[N]CCO + [H] | 111.0 |

FC(F)C1C=COC1:

| bond | radicals formed | enthalpy of homolysis (kcal/mol) |
| --- | --- | --- |
| C-C | F[CH]F + [CH]1C=COC1 | 77.9 |
| C-H | FC(F)[C]1C=COC1 + [H] | 83.1 |
| C-H | FC(F)C1[CH]OC=C1 + [H] | 94.1 |
| C-H | F[C](F)C1C=COC1 + [H] | 102.0 |
| C-H | FC(F)C1C=[C]OC1 + [H] | 116.3 |
| C-H | FC(F)C1[C]=COC1 + [H] | 119.7 |
| C-F | [F] + F[CH]C1C=COC1 | 121.2 |

CC(=O)c1ccnc(C(F)(F)F)n1:

| bond | radicals formed | enthalpy of homolysis (kcal/mol) |
| --- | --- | --- |
| C-C | [CH3] + O=[C]c1ccnc(C(F)(F)F)n1 | 90.6 |
| C-C | C[C]=O + FC(F)(F)c1n[c]ccn1 | 93.1 |
| C-H | [CH2]C(=O)c1ccnc(C(F)(F)F)n1 + [H] | 95.3 |
| C-C | CC(=O)c1ccn[c]n1 + F[C](F)F | 103.3 |
| C-H | CC(=O)c1c[c]nc(C(F)(F)F)n1 + [H] | 108.3 |
| C-H | CC(=O)c1[c]cnc(C(F)(F)F)n1 + [H] | 117.0 |
| C-F | CC(=O)c1ccnc([C](F)F)n1 + [F] | 117.3 |

CC(C)c1cccc(C=CCCl)c1:

| bond | radicals formed | enthalpy of homolysis (kcal/mol) |
| --- | --- | --- |
| C-Cl | [CH2]C=Cc1cccc(C(C)C)c1 + [Cl] | 65.1 |
| C-C | [CH3] + C[CH]c1cccc(C=CCCl)c1 | 76.5 |
| C-H | CC(C)c1cccc(C=C[CH]Cl)c1 + [H] | 80.6 |
| C-H | C[C](C)c1cccc(C=CCCl)c1 + [H] | 86.8 |
| C-C | [CH]=Cc1cccc(C(C)C)c1 + [CH2]Cl | 99.5 |
| C-C | C[CH]C + ClCC=Cc1c[c]ccc1 | 101.0 |
| C-H | [CH2]C(C)c1cccc(C=CCCl)c1 + [H] | 101.5 |
| C-H | CC(C)c1cccc([C]=CCCl)c1 + [H] | 104.4 |
| C-H | CC(C)c1cccc(C=[C]CCl)c1 + [H] | 108.4 |
| C-H | CC(C)c1[c]c(C=CCCl)ccc1 + [H] | 112.3 |
| C-H | CC(C)c1[c]ccc(C=CCCl)c1 + [H] | 112.4 |
| C-H | CC(C)c1cc[c]c(C=CCCl)c1 + [H] | 112.4 |
| C-H | CC(C)c1c[c]cc(C=CCCl)c1 + [H] | 112.5 |
| C-C | CC(C)c1c[c]ccc1 + [CH]=CCCl | 117.1 |

CC(=CC=O)c1ccc(C#N)cc1:

| bond | radicals formed | enthalpy of homolysis (kcal/mol) |
| --- | --- | --- |
| C-H | [CH2]C(=CC=O)c1ccc(C#N)cc1 + [H] | 85.7 |
| C-H | CC(=C[C]=O)c1ccc(C#N)cc1 + [H] | 88.3 |
| C-C | [CH3] + N#Cc1ccc([C]=CC=O)cc1 | 91.9 |
| C-C | [CH]=C(C)c1ccc(C#N)cc1 + [CH]=O | 95.5 |
| C-H | CC(=[C]C=O)c1ccc(C#N)cc1 + [H] | 108.4 |
| C-C | C[C]=CC=O + N#Cc1cc[c]cc1 | 111.1 |
| C-H | CC(=CC=O)c1[c]cc(C#N)cc1 + [H] | 112.5 |
| C-H | CC(=CC=O)c1c[c]c(C#N)cc1 + [H] | 114.6 |
| C-C | CC(=CC=O)c1cc[c]cc1 + [C]#N | 133.4 |